Geometry (computed, isolated molecules, Å, at the energy minimum):

**N#Cc1ccc(C/C(O)=N\O)cc1, C9H8N2O2**

Rotational constants (GHz): 1.964, 0.393, 0.356

21
N#Cc1ccc(C/C(O)=N\O)cc1 C9H8N2O2
C -0.2888 -0.2801 -0.4309
H 0.1955 -0.4532 -2.5109
C 1.9097 0.1751 -1.4720
C -2.9029 0.7651 2.7155
C -0.8735 -0.3499 1.9119
H 0.8710 -1.2730 1.0747
C -2.2905 0.8290 0.3450
H 3.9081 -1.5776 -0.1563
H 2.6191 1.8705 -1.8598
C -0.0184 -0.6905 0.8760
C 0.6620 -0.6439 -1.5458
H -3.1731 1.4196 0.1479
N -3.6204 1.0508 3.5785
O 1.7843 1.4088 -2.0042
C -1.4259 0.4826 -0.6842
C -2.0142 0.4115 1.6465
O 2.9940 -1.4487 -0.4174
H -0.6669 -0.6673 2.9235
N 3.0324 -0.1450 -0.9618
H -1.6363 0.8104 -1.6929
H 0.9347 -1.6942 -1.4832

**CS[C@](O)(Cc1ncc2ccc(C(F)(F)F)cc2c1Cl)C(F)(F)F, C14H10ClF6NOS**

Rotational constants (GHz): 0.516, 0.088, 0.084

34
CS[C@](O)(Cc1ncc2ccc(C(F)(F)F)cc2c1Cl)C(F)(F)F C14H10ClF6NOS
F 1.1146 1.0233 -5.2202
C -1.0753 -1.6801 0.1523
C -1.8013 -1.6133 2.5137
Cl 2.3080 1.0922 0.9617
C -1.2170 2.0994 -3.7597
C -0.3905 0.2251 5.4681
C 0.1545 -0.3468 1.7572
C -0.9183 -1.2219 1.4797
H -2.6162 -2.2853 2.2820
C 1.7633 0.6035 -4.1357
F 2.6565 1.5378 -3.8046
F 2.4487 -0.4920 -4.4783
O -0.0776 -0.6551 -3.4714
S -0.0430 1.8321 -2.4181
H -0.4119 -1.1375 -2.6938
C 1.6270 -0.1999 -1.7834
H -2.0052 2.7239 -3.3469
F -1.4786 0.8957 5.8666
C 0.8010 0.3048 -2.9779
C 0.7730 -0.5032 -0.5872
H 2.3884 0.5335 -1.5347
H 1.1404 0.7995 3.3081
H -1.8983 -2.3426 -0.0896
H -0.7533 2.6010 -4.6023
H -1.6323 1.1440 -4.0676
N -0.2721 -1.3488 -0.8261
C 0.9991 0.0053 0.6720
H 2.1241 -1.1181 -2.1023
H -2.2898 -1.4339 4.5829
C -0.5465 -0.2662 4.0571
F 0.6564 1.0348 5.6155
C 0.3267 0.1293 3.0796
F -0.2326 -0.7971 6.3186
C -1.6220 -1.1435 3.7849

**CC(C)c1cccc(OC(F)(F)F)c1/C=N\OCN, C12H15F3N2O2**

Rotational constants (GHz): 0.506, 0.296, 0.213

34
CC(C)c1cccc(OC(F)(F)F)c1/C=N\OCN C12H15F3N2O2
H -0.5787 3.6487 -0.0840
C -0.1231 -1.7206 -1.6679
H 2.3647 1.4992 -2.0924
H -1.5921 -3.1375 -2.3240
N 1.2748 3.6793 0.8312
N 0.1244 1.2027 1.8147
F -4.2432 -1.4402 1.2987
F -3.0615 0.3023 1.6968
O -0.2535 1.8157 0.6294
H 0.2894 -0.5773 2.6710
H 3.7268 -0.4435 -1.1676
F -3.6366 -0.9996 3.3154
H 1.3448 0.3525 -2.9530
C -1.9463 -2.5072 -0.3079
H 0.4113 -1.7477 -2.6079
C -1.2530 -2.5107 -1.5120
H 2.6877 -1.6228 -1.9654
C -0.3582 -0.8778 0.5709
H 2.9366 -1.7105 -0.2222
H 1.7959 0.4773 0.0604
H -2.8219 -3.1180 -0.1509
C -3.2502 -0.9647 2.0538
C 1.4702 0.8808 -2.0070
O -2.1268 -1.7047 1.9506
C 1.6150 -0.1000 -0.8451
C 0.0563 -0.0722 1.7424
C 0.3475 -0.9001 -0.6407
C -0.0764 3.2363 0.7867
H 1.7820 3.4015 0.0031
H 1.7470 3.3061 1.6424
C 2.8119 -1.0264 -1.0609
C -1.4848 -1.6886 0.7047
H 0.6076 1.5283 -1.8603
H -0.5879 3.5396 1.6969

**CP(C)[C@]12CCC[C@H]1COC2, C9H17OP**

Rotational constants (GHz): 1.384, 0.873, 0.698

28
CP(C)[C@]12CCC[C@H]1COC2 C9H17OP
C 0.2987 -0.2533 -0.1640
C -0.9288 0.1340 -1.0156
H 2.2691 -1.1265 -0.5546
H -3.0734 -0.0958 -0.6217
H 1.0882 2.1739 -1.7358
O 0.7788 -2.5480 -0.4884
C -1.7759 -1.2576 0.7152
H -0.0686 -3.2923 1.2106
H -0.6088 2.6237 0.1803
H 0.6263 3.2998 1.2545
H 1.4348 -2.3694 1.4650
C 0.4983 -2.4177 0.8983
P 1.3431 1.1320 0.4925
H 1.1766 -1.1917 -1.9598
H -2.2030 0.8540 0.5805
H 2.5714 1.2063 -1.6089
C -0.2790 -1.1114 1.0121
C 1.2265 -1.2590 -0.8746
C 0.0951 2.3886 0.9794
H -0.1159 -0.6352 1.9815
H -1.9253 -2.1389 0.0866
H -1.0302 -0.5833 -1.8343
H -0.4565 2.0498 1.8556
C 1.9141 1.8957 -1.0797
H -0.8468 1.1245 -1.4641
C -2.1303 -0.0090 -0.0837
H -2.3695 -1.3835 1.6199
H 2.4907 2.7905 -0.8468

**CP(C)[C@]12CCC[C@@H]1COC2, C9H17OP**

Rotational constants (GHz): 1.205, 1.043, 0.766

28
CP(C)[C@]12CCC[C@@H]1COC2 C9H17OP
C 0.4939 0.7529 -2.1350
H 1.1081 -0.4013 2.5784
H -1.3608 0.1783 -3.1722
H 2.4836 -0.0814 1.5125
H -1.1492 -2.8544 0.4680
H 2.2027 -1.7137 2.1022
C 1.7097 -0.8015 1.7637
H -1.8777 -1.3163 -0.8762
O 0.2592 1.8329 1.4679
C -1.4880 -0.3139 -1.0403
H -0.7205 2.0138 -0.9540
C -0.7102 -0.2037 -2.3873
H -1.7665 1.4741 1.1219
C -0.4670 0.1627 -0.0002
P 0.7194 -1.2717 0.2860
H -2.3384 0.3719 -1.0336
H -0.3573 -1.1823 -2.7073
C 0.9981 2.0155 0.2430
H -0.9695 -1.9240 1.9701
C 0.1299 1.3390 -0.7850
H 1.1268 3.0844 0.0805
H 0.1623 -3.2258 1.5778
H 1.9841 1.5529 0.3324
H 0.5908 1.5061 -2.9145
C -0.8334 0.9160 1.2629
H -0.9241 0.3127 2.1656
H 1.4259 0.1916 -2.0842
C -0.4318 -2.4148 1.1571

**C=C[C@H](O/C=C/Cl)c1ccccc1, C11H11ClO**

Rotational constants (GHz): 0.901, 0.482, 0.363

24
C=C[C@H](O/C=C/Cl)c1ccccc1 C11H11ClO
H -1.4491 0.1037 -1.3760
H 1.4534 1.9948 -1.0981
C -0.9605 0.7045 -0.5984
O -1.9194 0.9380 0.4383
H 0.5148 -1.1202 -1.9328
C -2.4797 -1.4035 0.5112
C 0.7619 0.2035 1.1734
H 2.5617 -2.2794 -1.1763
C -0.6542 2.0626 -1.1648
C 2.5623 -1.3466 0.7581
C 0.9085 -0.9325 -0.9412
H 0.7009 3.5361 -1.7899
C 0.5664 2.5547 -1.3595
C 0.2552 -0.0354 -0.1014
H 0.2505 0.8981 1.8253
C 1.9088 -0.4537 1.6023
C -2.6268 -0.1293 0.8773
H -1.7368 -1.7819 -0.1689
H -3.3757 0.1627 1.5988
H -1.5297 2.6429 -1.4305
Cl -3.5219 -2.6092 1.1805
H 2.2939 -0.2693 2.5953
C 2.0614 -1.5848 -0.5165
H 3.4542 -1.8561 1.0939